## Electron affinities of radicals, computed (gas phase, 298.15 K, ±2 kJ/mol)

radical: anion, electron affinity (kJ/mol)
- [O]c1nnn(B(O)O)n1: [O-]c1nnn(B(O)O)n1, 306
- [O]B(O)n1nnc(O)n1: [O-]B(O)n1nnc(O)n1, 399
- [O]B(O)n1nnnc1Br: [O-]B(O)n1nnnc1Br, 426
- [O]B(O)n1nnnc1CCc1ccnnc1: [O-]B(O)n1nnnc1CCc1ccnnc1, 427